Computed geometry (gas phase, Å, at the energy minimum)

22
C5H14N2Si
H 0.0739 -2.2995 2.0510
H 0.4488 0.7114 3.0930
C 0.6565 1.7307 1.3179
Si -0.4666 -1.9042 0.7384
C -0.2420 1.1206 -1.0327
C -0.3598 -0.8381 -2.4142
H -0.9519 0.9496 2.2997
H 1.4721 -1.7196 -0.7941
H 1.4753 -0.4084 0.3565
H 1.6833 1.4133 1.1294
H 0.3397 -1.5626 -2.8295
H -0.8443 1.5102 -1.8451
H -1.7206 -1.1416 0.8637
C 0.8327 -0.9845 -0.2985
N 0.2849 -0.1143 -1.3366
N 0.0241 0.7111 2.1731
H 0.7272 2.7025 1.8147
H -0.6449 -0.1451 -3.2020
H -1.2555 -1.3788 -2.0859
H -0.8101 -3.1599 0.0216
H -0.6196 2.8762 -0.0585
C -0.1032 1.9312 0.0382

Structure: CN(/C=C\CN)C[SiH3]